## Enthalpies of isomers (computed, isolated molecules, 298.15 K, from a machine-learned potential, ±0.5 kcal/mol)

### C11H17NSi

{"isomer": "C[Si](C)(C)c1ccc2c(c1)NCC2", "delta_h_relative_to_the_lowest_isomer_listed_kcal_per_mol": 0.0}
{"isomer": "C[Si](C)(C)c1nccc2c1CCC2", "delta_h_relative_to_the_lowest_isomer_listed_kcal_per_mol": 0.1}
{"isomer": "C=C(C)c1cccnc1[Si](C)(C)C", "delta_h_relative_to_the_lowest_isomer_listed_kcal_per_mol": 15.8}
{"isomer": "C[Si](C)(C)c1cccnc1C1CC1", "delta_h_relative_to_the_lowest_isomer_listed_kcal_per_mol": 19.5}

### C6H11NO2

{"isomer": "C[C@H]1CO[C@H](C(N)=O)C1", "delta_h_relative_to_the_lowest_isomer_listed_kcal_per_mol": 0.0}
{"isomer": "CC(=O)N[C@H]1CCOC1", "delta_h_relative_to_the_lowest_isomer_listed_kcal_per_mol": 8.1}
{"isomer": "N[C@H]1CC[C@H](CO)C1=O", "delta_h_relative_to_the_lowest_isomer_listed_kcal_per_mol": 12.2}
{"isomer": "CC(=O)[C@H]1CO[C@@H](N)C1", "delta_h_relative_to_the_lowest_isomer_listed_kcal_per_mol": 13.4}
{"isomer": "NC[C@H]1C[C@@H](C=O)CO1", "delta_h_relative_to_the_lowest_isomer_listed_kcal_per_mol": 24.8}